Calculated conformers (gas phase, atoms numbered as in the SMILES, hydrogens last, machine-learned potential, ±0.1 kcal/mol):

O[C@H](/C=C\c1cccs1)c1ccc(Cl)cc1

conformer,shape,energy above the lowest (kcal/mol)
1,H17-O1-C2-C3 32°; O1-C2-C3-C4 83°; C3-C4-C5-C6 -26°; O1-C2-C10-C11 5°,0.00
2,H17-O1-C2-C3 -7°; O1-C2-C3-C4 86°; C3-C4-C5-C6 -24°; O1-C2-C10-C11 -172°,0.09
3,H17-O1-C2-C3 -54°; O1-C2-C3-C4 119°; C3-C4-C5-C6 44°; O1-C2-C10-C11 43°,0.68
4,H17-O1-C2-C3 176°; O1-C2-C3-C4 148°; C3-C4-C5-C6 -57°; O1-C2-C10-C11 -148°,1.03
5,H17-O1-C2-C3 -55°; O1-C2-C3-C4 122°; C3-C4-C5-C6 -86°; O1-C2-C10-C11 24°,1.28

O[C@H](/C=C/c1ccncc1)OC(F)(F)F

conformer,shape,energy above the lowest (kcal/mol)
1,H16-O1-C2-C3 -171°; O1-C2-C3-C4 8°; C3-C4-C5-C6 -169°; O1-C2-O11-C12 -90°; C2-O11-C12-F13 52°,0.00
2,H16-O1-C2-C3 -172°; O1-C2-C3-C4 9°; C3-C4-C5-C6 -13°; O1-C2-O11-C12 -89°; C2-O11-C12-F13 173°,0.02
3,H16-O1-C2-C3 -170°; O1-C2-C3-C4 -136°; C3-C4-C5-C6 -14°; O1-C2-O11-C12 -93°; C2-O11-C12-F13 -67°,0.43
4,H16-O1-C2-C3 50°; O1-C2-C3-C4 -127°; C3-C4-C5-C6 165°; O1-C2-O11-C12 -90°; C2-O11-C12-F13 -65°,0.44
5,H16-O1-C2-C3 50°; O1-C2-C3-C4 -125°; C3-C4-C5-C6 -169°; O1-C2-O11-C12 -85°; C2-O11-C12-F13 -60°,0.44

O[C@H](/C=C\c1ccncc1)OC(F)(F)F

conformer,shape,energy above the lowest (kcal/mol)
1,H16-O1-C2-C3 -179°; O1-C2-C3-C4 103°; C3-C4-C5-C6 140°; O1-C2-O11-C12 -91°; C2-O11-C12-F13 174°,0.00
2,H16-O1-C2-C3 -172°; O1-C2-C3-C4 132°; C3-C4-C5-C6 -135°; O1-C2-O11-C12 -85°; C2-O11-C12-F13 -68°,0.22
3,H16-O1-C2-C3 45°; O1-C2-C3-C4 93°; C3-C4-C5-C6 146°; O1-C2-O11-C12 -89°; C2-O11-C12-F13 -64°,0.24
4,H16-O1-C2-C3 -177°; O1-C2-C3-C4 113°; C3-C4-C5-C6 -127°; O1-C2-O11-C12 -146°; C2-O11-C12-F13 177°,2.16

O[C@H](/C=C/c1ccncc1)Oc1ccccc1

conformer,shape,energy above the lowest (kcal/mol)
1,H18-O1-C2-C3 55°; O1-C2-C3-C4 -127°; C3-C4-C5-C6 -171°; O1-C2-O11-C12 -75°; C2-O11-C12-C13 14°,0.00
2,H18-O1-C2-C3 59°; O1-C2-C3-C4 16°; C3-C4-C5-C6 -165°; O1-C2-O11-C12 -74°; C2-O11-C12-C13 -168°,0.08
3,H18-O1-C2-C3 60°; O1-C2-C3-C4 14°; C3-C4-C5-C6 -16°; O1-C2-O11-C12 -74°; C2-O11-C12-C13 -169°,0.22
4,H18-O1-C2-C3 56°; O1-C2-C3-C4 109°; C3-C4-C5-C6 -2°; O1-C2-O11-C12 -74°; C2-O11-C12-C13 -168°,0.85

O[C@H](/C=C/c1ccncc1)c1ccc(F)cc1

conformer,shape,energy above the lowest (kcal/mol)
1,H18-O1-C2-C3 172°; O1-C2-C3-C4 -2°; C3-C4-C5-C6 7°; O1-C2-C11-C12 57°,0.00
2,H18-O1-C2-C3 -52°; O1-C2-C3-C4 120°; C3-C4-C5-C6 -10°; O1-C2-C11-C12 14°,0.12
3,H18-O1-C2-C3 -176°; O1-C2-C3-C4 -134°; C3-C4-C5-C6 -168°; O1-C2-C11-C12 -142°,0.47
4,H18-O1-C2-C3 173°; O1-C2-C3-C4 125°; C3-C4-C5-C6 -14°; O1-C2-C11-C12 37°,0.71
5,H18-O1-C2-C3 85°; O1-C2-C3-C4 0°; C3-C4-C5-C6 -166°; O1-C2-C11-C12 91°,0.71

O[C@H](/C=C/c1ccncc1)c1cccs1

conformer,shape,energy above the lowest (kcal/mol)
1,H16-O1-C2-C3 167°; O1-C2-C3-C4 -4°; C3-C4-C5-C6 -164°; O1-C2-C11-C12 -109°,0.00
2,H16-O1-C2-C3 85°; O1-C2-C3-C4 -3°; C3-C4-C5-C6 -13°; O1-C2-C11-C12 103°,0.61
3,H16-O1-C2-C3 84°; O1-C2-C3-C4 0°; C3-C4-C5-C6 19°; O1-C2-C11-C12 -89°,0.61
4,H16-O1-C2-C3 163°; O1-C2-C3-C4 -6°; C3-C4-C5-C6 180°; O1-C2-C11-C12 81°,0.69
5,H16-O1-C2-C3 167°; O1-C2-C3-C4 125°; C3-C4-C5-C6 171°; O1-C2-C11-C12 -135°,0.78